**Conformers of C1OC[C@@H]2CC[C@@H]2O1 (calculated, gas phase, atoms numbered as in the SMILES, hydrogens last, from a machine-learned potential, ±0.4 kJ/mol)**

| conformer | shape | relative energy (kJ/mol) |
| --- | --- | --- |
| 1 | C5 on C4 axial; C6 on C7 axial | 0.00 |
| 2 | differs in other angles | 3.74 |
| 3 | differs in other angles | 14.40 |